**Computed bond dissociation enthalpies (gas phase, 298.15 K, ±1.8 kJ/mol)**

CCOCS:

bond: radicals formed | bond dissociation enthalpy (kJ/mol)
C-C: [CH3] + [CH2]OCS | 369.5
C-O: [CH2]C + [O]CS | 360.0
C-O: CC[O] + [CH2]S | 336.7
C-S: [CH2]OCC + [SH] | 302.6
C-H: [CH2]COCS + [H] | 429.3
C-H: C[CH]OCS + [H] | 402.7
C-H: CCO[CH]S + [H] | 393.9
S-H: CCOC[S] + [H] | 364.5

Cn1cnc(S)n1:

C-N: [CH3] + SC1=N[N]C=N1 | 357.9
C-S: Cn1cn[c]n1 + [SH] | 391.5
C-H: [CH2]n1cnc(S)n1 + [H] | 398.1
C-H: Cn1[c]nc(S)n1 + [H] | 496.4
S-H: Cn1cnc([S])n1 + [H] | 350.6

N#Cc1cnsc1:

C-C: [C]#N + [c]1cnsc1 | 567.2
C-H: N#Cc1[c]nsc1 + [H] | 471.3
C-H: N#Cc1[c]snc1 + [H] | 496.6

C=CC(=O)OCC#N:

C-C: [CH]=C + N#CCO[C]=O | 447.4
C-O: C=C[C]=O + N#CC[O] | 418.1
C-O: C=CC([O])=O + [CH2]C#N | 321.7
C-C: [CH2]OC(=O)C=C + [C]#N | 476.3
C-H: [CH]=CC(=O)OCC#N + [H] | 470.9
C-H: C=[C]C(=O)OCC#N + [H] | 472.5
C-H: C=CC(=O)O[CH]C#N + [H] | 377.5